Computed reaction thermochemistry (gas phase, 298.15 K, ±0.9 kcal/mol)

reaction: ΔH (kcal/mol)
Nc1nc(O)cc(-c2ccccc2)n1 + nitric acid (O[N+](=O)[O-]) ⇌ Nc1nc(O)c([N+](=O)[O-])c(-c2ccccc2)n1 + water (O): -23.5
Nc1nc(O)cc(-c2ccccc2)n1 + chlorine (ClCl) ⇌ Nc1nc(O)cc(-c2cccc(Cl)c2)n1 + hydrogen chloride (Cl): -29.4
O=C(O)c1cc(S)nc(C(=O)O)n1 + nitric acid (O[N+](=O)[O-]) ⇌ O=C(O)c1nc(S)c([N+](=O)[O-])c(C(=O)O)n1 + water (O): -14.6
O=C(O)c1cc(S)nc(C(=O)O)n1 + methylamine (CN) ⇌ CNC(=O)c1cc(S)nc(C(=O)O)n1 + water (O): -12.1
O=C(O)c1nc(Br)cc(-c2ccccc2)n1 + methane (C) ⇌ Cc1nc(Br)cc(-c2ccccc2)n1 + formic acid (O=CO): 1.9
O=C(O)c1nc(Br)cc(-c2ccccc2)n1 + chlorine (ClCl) ⇌ O=C(O)c1nc(Br)cc(-c2cccc(Cl)c2)n1 + hydrogen chloride (Cl): -28.7
O=C(O)c1nc(CO)cc(-c2ccccc2)n1 + methane (C) ⇌ methanol (CO) + Cc1cc(-c2ccccc2)nc(C(=O)O)n1: 5.1
O=C(O)c1nc(CO)cc(-c2ccccc2)n1 + nitric acid (O[N+](=O)[O-]) ⇌ O=C(O)c1nc(CO)c([N+](=O)[O-])c(-c2ccccc2)n1 + water (O): -18.3
O=Cc1cc(C(F)(F)F)nc(S)n1 + water (O) ⇌ OC(O)c1cc(C(F)(F)F)nc(S)n1: -8.6
O=Cc1cc(C(F)(F)F)nc(S)n1 + nitric acid (O[N+](=O)[O-]) ⇌ O=Cc1nc(S)nc(C(F)(F)F)c1[N+](=O)[O-] + water (O): -14.5
O=Cc1cc(O)nc(S)n1 + nitric acid (O[N+](=O)[O-]) ⇌ O=Cc1nc(S)nc(O)c1[N+](=O)[O-] + water (O): -18.2
O=Cc1cc(O)nc(S)n1 + hydrogen ([H][H]) ⇌ OCc1cc(O)nc(S)n1: -19.3
O=Cc1cc([N+](=O)[O-])nc(Cl)n1 + hydroxylamine (NO) ⇌ O=[N+]([O-])c1cc(C=NO)nc(Cl)n1 + water (O): -16.5
O=Cc1nc(Cl)cc(C(F)(F)F)n1 + methylamine (CN) ⇌ CN=Cc1nc(Cl)cc(C(F)(F)F)n1 + water (O): -8.5